# Conformers, calculated (gas phase, atoms numbered as in the SMILES, hydrogens last, from a machine-learned potential, ±0.1 kcal/mol)

## C[S@@](=O)[C@@H]1C[N@]1C1CCC1

{"conformer": "1", "shape": "C1-S2-C4-C5 -102°; C5-N6-C7-C8 -156°", "delta_e_kcal_per_mol": 0.00}
{"conformer": "2", "shape": "C1-S2-C4-C5 165°; C5-N6-C7-C8 99°", "delta_e_kcal_per_mol": 1.07}

## C[S@@](=O)[C@H]1C[N@@]1C1CCC1

{"conformer": "1", "shape": "C1-S2-C4-C5 95°; C5-N6-C7-C8 -100°", "delta_e_kcal_per_mol": 0.00}
{"conformer": "2", "shape": "C1-S2-C4-C5 -141°; C5-N6-C7-C8 -83°", "delta_e_kcal_per_mol": 0.41}
{"conformer": "3", "shape": "C1-S2-C4-C5 94°; C5-N6-C7-C8 162°", "delta_e_kcal_per_mol": 0.75}